# Bond strengths (calculated, isolated molecules, 298.15 K, machine-learned potential, ±2 kJ/mol)

## CC#CC=CCc1ccc(C(F)(F)F)cc1

bond	radicals formed	bond dissociation enthalpy (kJ/mol)
C-C	[C]#CC + [CH]=CCc1ccc(C(F)(F)F)cc1	583
C-C	[CH3] (methyl radical) + [C]#CC=CCc1ccc(C(F)(F)F)cc1	514
C-F	CC#CC=CCc1ccc([C](F)F)cc1 + [F] (fluorine atom)	500
C-H	CC#CC=CCc1c[c]c(C(F)(F)F)cc1 + [H] (hydrogen atom)	476
C-H	CC#CC=CCc1[c]cc(C(F)(F)F)cc1 + [H] (hydrogen atom)	473
C-C	CC#CC=CCc1cc[c]cc1 + F[C](F)F	465
C-H	CC#CC=[C]Cc1ccc(C(F)(F)F)cc1 + [H] (hydrogen atom)	463
C-H	CC#C[C]=CCc1ccc(C(F)(F)F)cc1 + [H] (hydrogen atom)	422
C-C	[CH]=CC#CC + [CH2]c1ccc(C(F)(F)F)cc1	385
C-H	[CH2]C#CC=CCc1ccc(C(F)(F)F)cc1 + [H] (hydrogen atom)	367
C-C	[CH2]C=CC#CC + FC(F)(F)c1cc[c]cc1	358
C-H	CC#CC=C[CH]c1ccc(C(F)(F)F)cc1 + [H] (hydrogen atom)	332

## CC#CCC=CBr

bond	radicals formed	bond dissociation enthalpy (kJ/mol)
C-C	[CH3] (methyl radical) + [C]#CCC=CBr	527
C-H	CC#CCC=[C]Br + [H] (hydrogen atom)	457
C-H	CC#CC[C]=CBr + [H] (hydrogen atom)	453
C-C	[C]#CC + [CH2]C=CBr	452
C-H	[CH2]C#CCC=CBr + [H] (hydrogen atom)	382
C-C	[CH2]C#CC + [CH]=CBr	370
C-Br	[CH]=CCC#CC + [Br] (bromine atom)	340
C-H	CC#C[CH]C=CBr + [H] (hydrogen atom)	323

## CC#CCC=CCC(C)=O

bond	radicals formed	bond dissociation enthalpy (kJ/mol)
C-C	[CH3] (methyl radical) + [C]#CCC=CCC(C)=O	526
C-H	CC#CC[C]=CCC(C)=O + [H] (hydrogen atom)	459
C-C	[C]#CC + [CH2]C=CCC(C)=O	458
C-H	CC#CCC=[C]CC(C)=O + [H] (hydrogen atom)	457
C-H	[CH2]C(=O)CC=CCC#CC + [H] (hydrogen atom)	406
C-C	[CH]=CCC#CC + [CH2]C(C)=O	400
C-H	[CH2]C#CCC=CCC(C)=O + [H] (hydrogen atom)	381
C-C	[CH2]C#CC + [CH]=CCC(C)=O	373
C-C	CC#CCC=CC[C]=O + [CH3] (methyl radical)	352
C-H	CC#CCC=C[CH]C(C)=O + [H] (hydrogen atom)	334
C-H	CC#C[CH]C=CCC(C)=O + [H] (hydrogen atom)	328
C-C	[CH2]C=CCC#CC + C[C]=O (acetyl radical)	287

## CC(=O)C=CCC(C)C

bond	radicals formed	bond dissociation enthalpy (kJ/mol)
C-H	CC(=O)[C]=CCC(C)C + [H] (hydrogen atom)	459
C-H	CC(=O)C=[C]CC(C)C + [H] (hydrogen atom)	449
C-H	[CH2]C(C)CC=CC(C)=O + [H] (hydrogen atom)	426
C-C	[CH]=CC(C)=O + [CH2]C(C)C	426
C-H	C[C](C)CC=CC(C)=O + [H] (hydrogen atom)	407
C-C	C[C]=O (acetyl radical) + [CH]=CCC(C)C	405
C-H	[CH2]C(=O)C=CCC(C)C + [H] (hydrogen atom)	405
C-C	C[CH]CC=CC(C)=O + [CH3] (methyl radical)	372
C-C	[CH3] (methyl radical) + CC(C)CC=C[C]=O	351
C-H	CC(=O)C=C[CH]C(C)C + [H] (hydrogen atom)	349
C-C	[CH2]C=CC(C)=O + C[CH]C (isopropyl radical)	298

## CC(=O)C=CCC(F)(F)F

bond	radicals formed	bond dissociation enthalpy (kJ/mol)
C-F	CC(=O)C=CC[C](F)F + [F] (fluorine atom)	534
C-H	CC(=O)[C]=CCC(F)(F)F + [H] (hydrogen atom)	460
C-H	CC(=O)C=[C]CC(F)(F)F + [H] (hydrogen atom)	457
C-C	[CH]=CC(C)=O + [CH2]C(F)(F)F	431
C-H	[CH2]C(=O)C=CCC(F)(F)F + [H] (hydrogen atom)	403
C-C	C[C]=O (acetyl radical) + [CH]=CCC(F)(F)F	402
C-H	CC(=O)C=C[CH]C(F)(F)F + [H] (hydrogen atom)	363
C-C	[CH3] (methyl radical) + O=[C]C=CCC(F)(F)F	355
C-C	[CH2]C=CC(C)=O + F[C](F)F	346

## CC(=O)C=CCC(N)=O

bond	radicals formed	bond dissociation enthalpy (kJ/mol)
N-H	CC(=O)C=CCC([NH])=O + [H] (hydrogen atom)	477
C-H	CC(=O)[C]=CCC(N)=O + [H] (hydrogen atom)	455
C-H	CC(=O)C=[C]CC(N)=O + [H] (hydrogen atom)	448
C-N	CC(=O)C=CC[C]=O + [NH2] (amino radical)	421
C-C	[CH]=CC(C)=O + [CH2]C(N)=O	415
C-C	C[C]=O (acetyl radical) + [CH]=CCC(N)=O	411
C-H	[CH2]C(=O)C=CCC(N)=O + [H] (hydrogen atom)	401
C-C	[CH3] (methyl radical) + NC(=O)CC=C[C]=O	361
C-H	CC(=O)C=C[CH]C(N)=O + [H] (hydrogen atom)	343
C-C	[CH2]C=CC(C)=O + N[C]=O	298

## CC(=O)C=CCC1CCC1

bond	radicals formed	bond dissociation enthalpy (kJ/mol)
C-H	CC(=O)[C]=CCC1CCC1 + [H] (hydrogen atom)	459
C-H	CC(=O)C=[C]CC1CCC1 + [H] (hydrogen atom)	448
C-C	[CH]=CC(C)=O + [CH2]C1CCC1	422
C-H	CC(=O)C=CCC1[CH]CC1 + [H] (hydrogen atom)	420
C-H	CC(=O)C=CCC1C[CH]C1 + [H] (hydrogen atom)	419
C-H	CC(=O)C=CC[C]1CCC1 + [H] (hydrogen atom)	413
C-C	C[C]=O (acetyl radical) + [CH]=CCC1CCC1	405
C-H	[CH2]C(=O)C=CCC1CCC1 + [H] (hydrogen atom)	403
C-C	[CH3] (methyl radical) + O=[C]C=CCC1CCC1	351
C-H	CC(=O)C=C[CH]C1CCC1 + [H] (hydrogen atom)	346
C-C	[CH2]C=CC(C)=O + [CH]1CCC1	309

## CC(=O)C=CCCC(=O)O

bond	radicals formed	bond dissociation enthalpy (kJ/mol)
O-H	CC(=O)C=CCCC([O])=O + [H] (hydrogen atom)	462
C-H	CC(=O)[C]=CCCC(=O)O + [H] (hydrogen atom)	460
C-O	CC(=O)C=CCC[C]=O + [OH] (hydroxyl radical)	460
C-H	CC(=O)C=[C]CCC(=O)O + [H] (hydrogen atom)	452
C-C	[CH]=CC(C)=O + [CH2]CC(=O)O	425
C-C	C[C]=O (acetyl radical) + [CH]=CCCC(=O)O	407
C-H	[CH2]C(=O)C=CCCC(=O)O + [H] (hydrogen atom)	404
C-H	CC(=O)C=CC[CH]C(=O)O + [H] (hydrogen atom)	397
C-C	[CH2]CC=CC(C)=O + O=[C]O	392
C-C	[CH3] (methyl radical) + O=[C]C=CCCC(=O)O	353
C-H	CC(=O)C=C[CH]CC(=O)O + [H] (hydrogen atom)	352
C-C	[CH2]C=CC(C)=O + [CH2]C(=O)O	290